## Bond dissociation enthalpy by substituent (computed, gas phase, 298.15 K, machine-learned potential, ±0.5 kcal/mol)

substituent	molecule	product	bond dissociation enthalpy (kcal/mol)
vinyl	C=CC(C)CCN	[CH2]C(C)C=C + [CH2]N	82.6
dimethylphosphoryl	CC(CCN)P(C)(C)=O	[CH2]C(C)P(C)(C)=O + [CH2]N	82.7
fluoro	CC(F)CCN	[CH2]C(C)F + [CH2]N	83.7
carbamoyl	CC(CCN)C(N)=O	[CH2]C(C)C(N)=O + [CH2]N	85.4
hydroxy	CC(O)CCN	[CH2]C(C)O + [CH2]N	85.8

substituent	molecule	product	bond dissociation enthalpy (kcal/mol)
4-cyanophenyl	CC(C)(C)C=C=Cc1ccc(C#N)cc1	CC(C)(C)[C]=C=Cc1ccc(C#N)cc1 + [H]	82.2
methylthio	CSC=C=CC(C)(C)C	CSC=C=[C]C(C)(C)C + [H]	84.8
hydroxy	CC(C)(C)C=C=CO	CC(C)(C)[C]=C=CO + [H]	85.9
bromo	CC(C)(C)C=C=CBr	CC(C)(C)[C]=C=CBr + [H]	87.6
ethyl	CCC=C=CC(C)(C)C	CCC=C=[C]C(C)(C)C + [H]	88.7

substituent	molecule	product	bond dissociation enthalpy (kcal/mol)
H	CC(=O)Nc1ccccc1 (acetamidobenzene)	CC(=O)Nc1cc[c]cc1 + [H]	113.4
hydroxymethyl	CC(=O)Nc1cccc(CO)c1	CC(=O)Nc1cc[c]c(CO)c1 + [H]	113.4
acetoxy	CC(=O)Nc1cccc(OC(C)=O)c1	CC(=O)Nc1cc[c]c(OC(C)=O)c1 + [H]	114.3
carboxy	CC(=O)Nc1cccc(C(=O)O)c1	CC(=O)Nc1cc[c]c(C(=O)O)c1 + [H]	114.6
methylsulfonyl	CC(=O)Nc1cccc(S(C)(=O)=O)c1	CC(=O)Nc1cc[c]c(S(C)(=O)=O)c1 + [H]	115.0